Vibrations of CS[C@@H]1OCC[C@@](Cl)(C=O)[C@H](S)[C@@]1(S)C(C)(C)CO, C12H21ClO3S3 (calculated, isolated molecules, harmonic)

Harmonic vibrations (cm^-1): 58, 66, 73, 91, 107, 128, 142, 169, 181, 182, 190, 200, 203, 213, 218, 222, 227, 240, 248, 259, 277, 295, 311, 314, 322, 337, 347, 361, 389, 397, 399, 420, 440, 506, 534, 554, 584, 617, 636, 722, 745, 752, 815, 849, 852, 885, 902, 925, 930, 937, 964, 973, 976, 981, 992, 999, 1024, 1048, 1058, 1067, 1084, 1093, 1128, 1158, 1166, 1177, 1210, 1245, 1254, 1275, 1281, 1294, 1296, 1319, 1347, 1367, 1385, 1388, 1406, 1412, 1417, 1427, 1452, 1471, 1489, 1493, 1496, 1500, 1511, 1513, 1531, 1538, 1773, 2666, 2703, 2991, 3010, 3023, 3041, 3044, 3046, 3052, 3059, 3070, 3095, 3102, 3111, 3124, 3128, 3134, 3149, 3158, 3164, 3863
Zero-point energy: 840.3 kJ/mol
Entropy at 298.15 K (vibrations below 60 cm^-1 counted as 60): 633.9 J/(mol K)
Rotational constants (GHz): 0.358, 0.267, 0.226